Geometry (computed, isolated molecules, Å, at the energy minimum):

19
C5H10O3S
C 0.882 1.856 0.131
H 2.187 1.298 -2.441
H 3.159 -0.129 -2.032
O -0.827 0.517 -0.876
C -1.627 -0.501 1.480
C -1.264 -1.861 0.902
S 2.430 0.940 -0.070
C 2.258 0.430 -1.789
H -1.517 -1.284 -0.911
O -0.574 0.483 1.360
H 0.955 2.375 1.082
H -1.776 -0.567 2.554
H 0.764 2.565 -0.684
C -0.272 0.897 0.132
H -2.531 -0.121 1.005
H 1.389 -0.207 -1.924
O -1.739 -2.075 -0.406
H -1.723 -2.630 1.521
H -0.177 -1.985 0.968

Structure: CSCC(=O)OCCO